Computed positions (Å) and forces (kcal/mol/Å, ±0.2), a distorted molecule. Atoms in the order of the SMILES, hydrogens last

## Cc1ccc([C@H](O)CC(=O)CCO)cc1

Energy above the relaxed shape: 13.1 kcal/mol

Positions:
C1 3.009 -0.513 4.418
C2 2.070 -0.588 3.252
C3 0.947 0.219 3.181
C4 0.025 0.151 2.099
C5 0.279 -0.773 1.071
C6 -0.666 -0.843 -0.138
O7 -0.532 -2.074 -0.825
C8 -0.393 0.360 -1.042
C9 -1.304 0.429 -2.202
O10 -2.117 -0.517 -2.496
C11 -1.341 1.665 -3.038
C12 -2.212 1.562 -4.285
O13 -3.565 1.448 -3.957
C14 1.393 -1.618 1.125
C15 2.260 -1.517 2.225
H16 3.177 0.518 4.699
H17 3.955 -0.961 4.150
H18 2.597 -1.083 5.265
H19 0.759 0.974 3.929
H20 -0.765 0.797 2.083
H21 -1.689 -0.759 0.248
H22 -1.126 -2.062 -1.499
H23 0.660 0.263 -1.473
H24 -0.429 1.305 -0.471
H25 -0.296 1.922 -3.270
H26 -1.682 2.497 -2.426
H27 -1.864 0.753 -4.899
H28 -2.104 2.508 -4.821
H29 -3.681 0.577 -3.598
H30 1.527 -2.350 0.401
H31 3.147 -2.146 2.269

Forces:
C1 -7.9 -9.0 0.1
C2 -5.9 -7.5 -8.1
C3 -25.4 10.3 -23.1
C4 80.0 -49.5 11.6
C5 -12.7 -5.7 -12.3
C6 1.9 3.9 16.7
O7 70.9 6.3 76.9
C8 33.5 -9.3 -3.8
C9 -77.6 -52.3 -31.4
O10 56.9 53.6 22.9
C11 15.8 4.3 -3.4
C12 11.3 20.7 13.7
O13 -8.4 8.9 -6.1
C14 -7.4 34.2 47.9
C15 5.4 -1.7 -8.3
H16 0.5 2.8 5.7
H17 6.7 -1.6 0.7
H18 4.5 8.1 -3.8
H19 1.3 0.1 6.2
H20 -47.5 33.9 -3.2
H21 0.1 1.2 -2.0
H22 -64.0 3.0 -70.5
H23 -25.6 4.4 14.0
H24 1.0 -7.8 -6.2
H25 -4.4 -0.8 -4.6
H26 -4.2 1.3 5.0
H27 2.1 -10.0 -9.8
H28 -0.5 -5.1 -3.3
H29 -1.7 -13.1 7.2
H30 6.4 -23.5 -27.9
H31 -4.7 -0.4 -1.0